# Bonds broken and formed (calculated, isolated molecules, 298.15 K, bond dissociation enthalpies in kcal/mol, ±0.5 kcal/mol)

N#Cc1ccc(C#N)nc1 + [H][H] → C#N + N#Cc1cccnc1; broken C-C in N#Cc1ccc(C#N)nc1 124.6, H-H in [H][H] 104.1; formed C-H in C#N 126.3, C-H in N#Cc1cccnc1 108.1; ΔH 228.7 - 234.4 = -5.7 kcal/mol